Bonds broken and formed (calculated, isolated molecules, 298.15 K, bond dissociation enthalpies in kJ/mol, ±2 kJ/mol)

C=CC(CF)OC(=O)CCCl + Br (hydrogen bromide) -> C=CBr + O=C(CCCl)OCCF
Broken: C-C in C=CC(CF)OC(=O)CCCl 413.8, Br-H in Br (hydrogen bromide) 364.7
Formed: C-Br in C=CBr 333.9, C-H in O=C(CCCl)OCCF 410.3
ΔH = 778.5 - 744.2 = 34.3 kJ/mol